# Geometry, calculated (isolated molecules, Å, at the energy minimum)

24
C11H9F3O
O 4.0174 -2.2404 1.0649
C 2.5189 -3.2555 -0.4784
H 1.2380 1.4349 1.6283
C 0.0211 0.3447 0.2240
H 2.4929 -0.2679 1.3767
F -4.2844 2.1744 -0.5935
H -1.4271 -0.4629 -1.1408
F -3.8229 0.2013 -1.3281
C 2.0944 -0.9860 0.6719
C 0.3134 1.4223 1.0694
H 2.3976 -2.8627 -1.4877
C -2.0671 1.4231 -0.3493
C -3.3289 1.4332 -1.1611
H -2.4660 3.3071 0.5948
H 3.2718 -4.0366 -0.4812
H 1.5614 -3.6714 -0.1659
H 0.5703 -1.5559 -0.6418
C -0.5729 2.4789 1.2001
F -3.1203 1.9358 -2.3866
H -0.3344 3.3017 1.8581
C 2.9604 -2.1658 0.4663
C -1.1805 0.3613 -0.4851
C 0.9180 -0.8008 0.0542
C -1.7712 2.4874 0.4909

Structure: CC(=O)/C=C/c1cccc(C(F)(F)F)c1

24
C11H9F3O
H -0.9542 -3.2295 0.2219
C 0.7238 -2.6507 1.4385
C -0.2982 -2.3850 0.3987
H 2.5017 2.1587 0.4423
C 1.5493 1.8469 0.0388
H 1.0326 3.8103 -0.6757
H 0.5607 -4.7729 1.6066
O 1.7051 -1.9616 1.6422
H -1.4608 -1.3953 -0.9561
C 0.4712 -3.8969 2.2511
C -1.3621 3.3326 -1.8447
C 0.7307 2.7768 -0.5894
H -1.8312 0.7257 -1.4198
C 1.1620 0.5181 0.1564
C -0.6007 -1.2730 -0.3049
H 1.8028 -0.1955 0.6461
H -0.5414 -3.8938 2.6536
C -0.8804 1.0337 -1.0061
C -0.4888 2.3596 -1.1106
F -2.6600 3.0314 -1.7240
F -1.1994 4.5835 -1.4026
H 1.1962 -3.9618 3.0554
F -1.0899 3.3469 -3.1585
C -0.0689 0.0919 -0.3591

Structure: CC(=O)/C=C\c1cccc(C(F)(F)F)c1

16
C4H8N2O2
C 2.3800 -0.0472 1.5688
C -0.3337 -0.2755 -0.7731
C 0.3502 0.0908 0.4822
H 1.9851 0.4391 2.4647
N -0.0181 -1.2885 0.2480
O 1.6896 0.3942 0.4099
H -1.4361 0.9271 -2.7551
C -1.7681 0.1253 -0.8854
N -2.1163 0.7220 -2.0497
O -2.5557 -0.0775 0.0217
H 0.2620 -0.3346 -1.6730
H 3.4213 0.2287 1.4391
H -0.8859 -1.4810 0.7448
H 2.2928 -1.1288 1.6748
H -0.2150 0.6371 1.2320
H -3.0521 1.0688 -2.1496

Structure: CO[C@@H]1N[C@H]1C(N)=O

20
C8H9NO2
H -1.9051 -2.7980 0.9057
C 1.6572 0.1193 -0.5660
O -1.4527 1.5616 0.5402
H -0.2656 -0.5948 -2.3312
H -1.6159 0.1373 -1.4318
N 0.6801 2.0199 1.2004
C -0.9519 -1.7828 -0.7136
C -1.9117 -1.8161 0.4438
C -0.6861 -0.4222 -1.3430
H -2.9136 -1.5851 0.0793
H 2.0314 -0.6262 -1.2553
C 1.9944 1.7810 1.1058
O -0.3925 -2.7744 -1.1251
H 3.5965 0.6809 0.2017
H -1.6571 -1.0457 1.1707
H -1.5323 2.2662 1.1937
C 0.2917 0.3482 -0.4963
C -0.1257 1.3171 0.4257
H 2.6285 2.3724 1.7519
C 2.5302 0.8416 0.2436

Structure: CC(=O)Cc1cccnc1O

14
C6H5BrO2
C 0.2421 -0.6194 -0.9226
C 0.5044 0.5410 -0.0686
O 0.2201 1.8470 1.8332
H 1.2218 1.2797 -0.3960
O -0.5297 -1.5176 -0.6503
Br 0.5890 0.8276 -3.3502
H -0.3077 1.8555 2.6362
H -2.6928 -1.2730 2.8021
C -1.1015 -0.0947 1.6968
C 1.0336 -0.6844 -2.2134
H 2.1032 -0.6227 -2.0322
C -1.9470 -0.7003 2.3084
C -0.1095 0.7463 1.1118
H 0.7741 -1.5851 -2.7551

Structure: C#C/C(O)=C\C(=O)CBr

29
C13H14O2
H 1.1910 0.2665 -0.4414
C -1.7574 -0.2596 -0.1267
H 3.3548 1.3945 -0.8609
O -1.5119 2.7893 0.8722
H -3.2924 -3.1658 -0.9865
C -2.3149 -1.5339 -0.0021
C -1.7574 0.3537 -1.3773
H -1.3502 1.3495 -1.4959
H -2.2937 0.1932 -3.4459
C 1.1659 0.6373 0.5879
C -2.8495 -1.5650 -2.3496
H 0.3110 -1.2719 1.2125
C 3.5805 -0.2267 0.6408
C -2.2986 -0.2976 -2.4829
O 0.5342 1.9410 0.5585
H 4.3190 -0.5574 1.3538
H -3.2747 -2.0664 -3.2072
C -0.7856 1.8395 0.8474
C 0.2289 -0.2117 1.4398
C -1.1398 0.3818 1.0990
H 4.4249 1.8286 0.5466
C 2.5565 0.7730 1.1047
H 0.4598 -0.0555 2.4946
C -2.8586 -2.1826 -1.1022
H 3.2574 -0.9810 -0.0619
C 3.6423 1.1952 0.1607
H 2.6280 1.1185 2.1275
H -2.3263 -2.0172 0.9670
H -1.8434 0.3307 1.9275

Structure: O=C1O[C@@H](C2CC2)C[C@@H]1c1ccccc1